Computed deprotonation enthalpies (gas phase, 298.15 K, machine-learned potential, ±0.6 kcal/mol)

C#CCC(C)c1ccccc1:

| ion formed | atom | deprotonation enthalpy (kcal/mol) |
| --- | --- | --- |
| [C-]#CCC(C)c1ccccc1 | C | 376.6 |

C#CCC(c1ccccc1)c1ccc(C)cc1:

| ion formed | atom | deprotonation enthalpy (kcal/mol) |
| --- | --- | --- |
| [C-]#CCC(c1ccccc1)c1ccc(C)cc1 | C | 375.2 |

C#CCC(c1ccccc1)c1ccncc1:

| ion formed | atom | deprotonation enthalpy (kcal/mol) |
| --- | --- | --- |
| [C-]#CCC(c1ccccc1)c1ccncc1 | C | 371.2 |

C=C(C)C(c1ccccc1)S(C)=O:

| ion formed | atom | deprotonation enthalpy (kcal/mol) |
| --- | --- | --- |
| C=C(C)[C-](c1ccccc1)S(C)=O | C | 354.3 |
| C=C(C)C(c1ccccc1)S([CH2-])=O | C | 370.3 |

C=CC(O)c1ccccc1:

| ion formed | atom | deprotonation enthalpy (kcal/mol) |
| --- | --- | --- |
| C=CC([O-])c1ccccc1 | O | 364.7 |

C=CCC(c1ccccc1)c1ccc(N)cc1:

| ion formed | atom | deprotonation enthalpy (kcal/mol) |
| --- | --- | --- |
| C=CCC(c1ccccc1)c1ccc([NH-])cc1 | N | 363.8 |